Computed reaction thermochemistry (gas phase, 298.15 K, from a machine-learned potential, ±3 kJ/mol)

reaction	reaction enthalpy (kJ/mol)	ΔG (kJ/mol)
N=C(Cc1ccc([N+](=O)[O-])cc1)OCB(O)O + O[N+](=O)[O-] -> N=C(Cc1ccc([N+](=O)[O-])cc1[N+](=O)[O-])OCB(O)O + O	-106	-98
N=C(Cc1ccc([N+](=O)[O-])cc1)OCB(O)O + ClCl -> N=C(OCB(O)O)C(Cl)c1ccc([N+](=O)[O-])cc1 + Cl	-113	-110
Nc1ccc(C[SiH3])cc1 + ClCl -> Nc1ccc(C([SiH3])Cl)cc1 + Cl	-113	-110
Nc1ccc(C[SiH3])cc1 + ClCl -> Nc1ccc(C[SiH3])cc1Cl + Cl	-128	-125
CCc1cccc(C(=O)Nc2c[nH]c(OC)c2)c1C(C)=O + CN -> CCc1cccc(C(=O)Nc2c[nH]c(OC)c2)c1C(C)=NC + O	-8	-2
CCc1cccc(C(=O)Nc2c[nH]c(OC)c2)c1C(C)=O + [H][H] -> CCc1cccc(C(=O)Nc2c[nH]c(OC)c2)c1C(C)O	-49	-7
COCC(N)CC(=O)O + ClCl -> COCC(N)(Cl)CC(=O)O + Cl	-139	-138
COCC(N)CC(=O)O + C -> CCOC + NCCC(=O)O	27	15